Computed enthalpies of isomers (gas phase, 298.15 K, ±0.009 eV)

**C6H9NO3S**

{"isomer": "C=C[C@H](OC)S/C=C/[N+](=O)[O-]", "relative_enthalpy_ev": 0.000}
{"isomer": "C=C[C@H](OC)S/C=C\\[N+](=O)[O-]", "relative_enthalpy_ev": 0.076}

**C7H12F3NO**

{"isomer": "CCC/N=C(\\CC(F)(F)F)OC", "relative_enthalpy_ev": 0.000}
{"isomer": "CCC/N=C(/CC(F)(F)F)OC", "relative_enthalpy_ev": 0.226}